**Reaction enthalpies from bond strengths, computed (isolated molecules, 298.15 K, bond dissociation enthalpies in kJ/mol, ±1.8 kJ/mol)**

BCC(C)(C)C + Br → BCBr + CC(C)C
Broken: C-C in BCC(C)(C)C 325.1, Br-H in Br 364.7
Formed: C-Br in BCBr 256.0, C-H in CC(C)C 404.9
ΔH = 689.8 - 660.9 = 28.9 kJ/mol

BCC(C)=O + O → BCO + CC=O
Broken: C-C in BCC(C)=O 318.2, O-H in O 496.4
Formed: C-O in BCO 346.9, C-H in CC=O 372.9
ΔH = 814.6 - 719.8 = 94.8 kJ/mol